## Conformers of ON[C@H]1CCC[C@]2(O)CCCCCC[C@@H]2[C@H](OCc2cocn2)C1, computed (isolated molecules, atoms numbered as in the SMILES, hydrogens last, machine-learned potential, ±0.4 kJ/mol)

conformer: shape | energy above the lowest (kJ/mol)
- 1: H25-O1-N2-C3 -125°; O1-N2-C3-C4 -178°; C6-C7-O8-H34 65°; C15-C16-O17-C18 164°; C16-O17-C18-C19 -70°; hydrogen bond N2-H···N23 2.20 Å | 0.0
- 2: H25-O1-N2-C3 -123°; O1-N2-C3-C4 71°; C6-C7-O8-H34 -70°; C15-C16-O17-C18 101°; C16-O17-C18-C19 -67° | 4.0
- 3: H25-O1-N2-C3 121°; O1-N2-C3-C4 164°; C6-C7-O8-H34 -47°; C15-C16-O17-C18 82°; C16-O17-C18-C19 -175° | 22.2
- 4: H25-O1-N2-C3 -125°; O1-N2-C3-C4 74°; C6-C7-O8-H34 -174°; C15-C16-O17-C18 168°; C16-O17-C18-C19 -51° | 24.3
- 5: H25-O1-N2-C3 56°; O1-N2-C3-C4 -59°; C6-C7-O8-H34 -81°; C15-C16-O17-C18 157°; C16-O17-C18-C19 98° | 26.6